# Computed bond dissociation enthalpy by substituent (gas phase, 298.15 K, ±2 kJ/mol)

| substituent | molecule | product | bond dissociation enthalpy (kJ/mol) |
| --- | --- | --- | --- |
| methylthio | CSc1cccc(OC(C)=O)c1 | CSc1[c]ccc(OC(C)=O)c1 + [H] | 472 |
| aminomethyl | CC(=O)Oc1cccc(CN)c1 | CC(=O)Oc1cc[c]c(CN)c1 + [H] | 474 |
| acetamido | CC(=O)Nc1cccc(OC(C)=O)c1 | CC(=O)Nc1[c]ccc(OC(C)=O)c1 + [H] | 476 |
| formyl | CC(=O)Oc1cccc(C=O)c1 | CC(=O)Oc1cc[c]c(C=O)c1 + [H] | 477 |
| acetoxy | CC(=O)Oc1cccc(OC(C)=O)c1 | CC(=O)Oc1[c]ccc(OC(C)=O)c1 + [H] | 479 |